Bond lengths and angles (calculated, gas phase, atoms numbered as in the SMILES, hydrogens last):

CS[C@@H]1CCCCCC[C@H]1[C@H](c1c[nH]c(C(F)(F)F)c1)C(F)(F)F:

bond: length (Å)
C1-S2: 1.799
S2-C3: 1.828
C3-C4: 1.539
C4-C5: 1.529
C5-C6: 1.528
C6-C7: 1.535
C7-C8: 1.526
C8-C9: 1.525
C9-C10: 1.537
C10-C11: 1.558
C11-C12: 1.505
C12:C13: 1.380
C13:N14: 1.363
N14:C15: 1.366
C15-C16: 1.480
C16-F17: 1.330
C16-F18: 1.345
C16-F19: 1.344
C15:C20: 1.371
C11-C21: 1.515
C21-F22: 1.338
C21-F23: 1.343
C21-F24: 1.341
C10-C3: 1.543
C20:C12: 1.424

angle: value (degrees)
C1-S2-C3: 99.0
S2-C3-C4: 110.5
S2-C3-C10: 107.3
C4-C3-C10: 115.1
C3-C4-C5: 114.8
C4-C5-C6: 118.3
C5-C6-C7: 115.7
C6-C7-C8: 114.1
C7-C8-C9: 116.8
C8-C9-C10: 120.1
C9-C10-C11: 116.3
C9-C10-C3: 114.5
C11-C10-C3: 110.3
C10-C11-C12: 117.2

COC[C@@H]1CC[C@@H]1c1ccc(N)cc1:

bond: length (Å)
C1-O2: 1.408
O2-C3: 1.413
C3-C4: 1.501
C4-C5: 1.542
C5-C6: 1.544
C6-C7: 1.548
C7-C8: 1.504
C8:C9: 1.394
C9:C10: 1.391
C10:C11: 1.393
C11-N12: 1.400
C11:C13: 1.397
C13:C14: 1.386
C7-C4: 1.567
C14:C8: 1.398

angle: value (degrees)
C1-O2-C3: 111.4
O2-C3-C4: 108.5
C3-C4-C5: 118.3
C3-C4-C7: 119.1
C5-C4-C7: 88.6
C4-C5-C6: 88.2
C5-C6-C7: 89.3
C6-C7-C8: 116.4
C6-C7-C4: 87.1
C8-C7-C4: 113.7
C7-C8-C9: 123.7
C7-C8-C14: 119.0
C9-C8-C14: 117.2
C8-C9-C10: 121.5

COC[C@@H]1CC[C@H]1c1ccc(N)cc1:

bond: length (Å)
C1-O2: 1.407
O2-C3: 1.412
C3-C4: 1.505
C4-C5: 1.543
C5-C6: 1.545
C6-C7: 1.547
C7-C8: 1.496
C8:C9: 1.396
C9:C10: 1.388
C10:C11: 1.396
C11-N12: 1.400
C11:C13: 1.394
C13:C14: 1.389
C7-C4: 1.552
C14:C8: 1.394

angle: value (degrees)
C1-O2-C3: 111.4
O2-C3-C4: 109.4
C3-C4-C5: 120.3
C3-C4-C7: 118.5
C5-C4-C7: 88.2
C4-C5-C6: 87.8
C5-C6-C7: 88.3
C6-C7-C8: 121.8
C6-C7-C4: 87.4
C8-C7-C4: 119.3
C7-C8-C9: 122.0
C7-C8-C14: 120.6
C9-C8-C14: 117.4
C8-C9-C10: 121.5

C[C@@H](O)c1cccc([C@@H](F)[C@H](O)C#N)c1F:

bond: length (Å)
C1-C2: 1.516
C2-O3: 1.419
C2-C4: 1.514
C4:C5: 1.393
C5:C6: 1.390
C6:C7: 1.388
C7:C8: 1.393
C8-C9: 1.496
C9-F10: 1.393
C9-C11: 1.531
C11-O12: 1.406
C11-C13: 1.469
C13#N14: 1.155
C8:C15: 1.389
C15-F16: 1.350
C15:C4: 1.386

angle: value (degrees)
C1-C2-O3: 106.7
C1-C2-C4: 111.1
O3-C2-C4: 111.5
C2-C4-C5: 122.1
C2-C4-C15: 120.5
C5-C4-C15: 117.3
C4-C5-C6: 120.9
C5-C6-C7: 120.0
C6-C7-C8: 120.6
C7-C8-C9: 120.3
C7-C8-C15: 117.6
C9-C8-C15: 122.0
C8-C9-F10: 110.9
C8-C9-C11: 114.5

C[C@@H](O)c1cccc([C@H](F)[C@H](O)C#N)c1F:

bond: length (Å)
C1-C2: 1.516
C2-O3: 1.419
C2-C4: 1.513
C4:C5: 1.393
C5:C6: 1.390
C6:C7: 1.389
C7:C8: 1.392
C8-C9: 1.499
C9-F10: 1.387
C9-C11: 1.529
C11-O12: 1.402
C11-C13: 1.479
C13#N14: 1.156
C8:C15: 1.386
C15-F16: 1.355
C15:C4: 1.385

angle: value (degrees)
C1-C2-O3: 106.6
C1-C2-C4: 111.1
O3-C2-C4: 111.5
C2-C4-C5: 122.3
C2-C4-C15: 120.8
C5-C4-C15: 116.9
C4-C5-C6: 121.0
C5-C6-C7: 120.5
C6-C7-C8: 119.9
C7-C8-C9: 122.5
C7-C8-C15: 118.0
C9-C8-C15: 119.5
C8-C9-F10: 110.2
C8-C9-C11: 113.2

COC[C@@H]1C[C@@H]1/C=C\OC(F)(F)F:

bond: length (Å)
C1-O2: 1.409
O2-C3: 1.411
C3-C4: 1.504
C4-C5: 1.494
C5-C6: 1.513
C6-C7: 1.470
C7=C8: 1.327
C8-O9: 1.396
O9-C10: 1.341
C10-F11: 1.319
C10-F12: 1.337
C10-F13: 1.335
C6-C4: 1.515

angle: value (degrees)
C1-O2-C3: 111.1
O2-C3-C4: 111.0
C3-C4-C5: 121.6
C3-C4-C6: 122.7
C5-C4-C6: 60.4
C4-C5-C6: 60.5
C5-C6-C7: 119.7
C5-C6-C4: 59.1
C7-C6-C4: 120.8
C6-C7-C8: 124.8
C7-C8-O9: 120.0
C8-O9-C10: 115.4
O9-C10-F11: 108.2
O9-C10-F12: 112.5